Computed conformers of CN(C)[C@@H](Cl)CCC(=O)O (isolated molecules, atoms numbered as in the SMILES, hydrogens last, ±0.4 kJ/mol):

conformer: shape | relative energy (kJ/mol)
1: C1-N2-C4-Cl5 66°; N2-C4-C6-C7 171°; C4-C6-C7-C8 -67°; C6-C7-C8-O9 -2°; C7-C8-O10-H22 180° | 0.00
2: C1-N2-C4-Cl5 -67°; N2-C4-C6-C7 168°; C4-C6-C7-C8 -178°; C6-C7-C8-O9 -1°; C7-C8-O10-H22 180° | 2.21
3: C1-N2-C4-Cl5 73°; N2-C4-C6-C7 66°; C4-C6-C7-C8 -69°; C6-C7-C8-O9 132°; C7-C8-O10-H22 -178° | 5.02
4: C1-N2-C4-Cl5 67°; N2-C4-C6-C7 53°; C4-C6-C7-C8 59°; C6-C7-C8-O9 -144°; C7-C8-O10-H22 177° | 5.76
5: C1-N2-C4-Cl5 -65°; N2-C4-C6-C7 55°; C4-C6-C7-C8 176°; C6-C7-C8-O9 -101°; C7-C8-O10-H22 -177° | 5.79